## Calculated bonds broken and formed (gas phase, 298.15 K, bond dissociation enthalpies in kcal/mol, machine-learned potential, ±0.5 kcal/mol)

COC(=O)CC=CS + hydrogen, [H][H] -> methanol, CO + O=CCC=CS
Broken: O-C in COC(=O)CC=CS 100.7, H-H in hydrogen, [H][H] 104.1
Formed: O-H in methanol, CO 104.7, C-H in O=CCC=CS 89.6
ΔH = 204.8 - 194.3 = 10.5 kcal/mol